## Bonds broken and formed (computed, isolated molecules, 298.15 K, bond dissociation enthalpies in kcal/mol, ±0.5 kcal/mol)

NCC(=O)N=Cc1cccs1 + hydrogen sulfide, S -> NCS + O=CN=Cc1cccs1
Broken: C-C in NCC(=O)N=Cc1cccs1 59.0, S-H in hydrogen sulfide, S 90.9
Formed: C-S in NCS 69.1, C-H in O=CN=Cc1cccs1 70.7
ΔH = 149.9 - 139.8 = 10.1 kcal/mol

O=C(CC(F)F)N=CCO + hydrogen bromide, Br -> O=C(CBr)N=CCO + FCF
Broken: C-C in O=C(CC(F)F)N=CCO 88.9, Br-H in hydrogen bromide, Br 87.2
Formed: C-Br in O=C(CBr)N=CCO 62.3, C-H in FCF 101.6
ΔH = 176.1 - 163.9 = 12.2 kcal/mol

O=C(CCO)N=Cc1cccs1 + ammonia, N -> 2-aminothiophene, Nc1cccs1 + C=NC(=O)CCO
Broken: C-C in O=C(CCO)N=Cc1cccs1 114.4, N-H in ammonia, N 107.2
Formed: C-N in 2-aminothiophene, Nc1cccs1 104.7, C-H in C=NC(=O)CCO 98.2
ΔH = 221.6 - 202.9 = 18.7 kcal/mol